Bond dissociation enthalpies (calculated, isolated molecules, 298.15 K, some bonds left out, ±2 kJ/mol)

CC(=O)CNC(=O)NCCl

bond  radicals formed                              bond dissociation enthalpy (kJ/mol)
N-H   CC(=O)CNC(=O)[N]CCl + [H] (hydrogen atom)    443
N-H   CC(=O)C[N]C(=O)NCCl + [H] (hydrogen atom)    442
C-N   CC(=O)C[NH] + O=[C]NCCl                      408
C-H   [CH2]C(=O)CNC(=O)NCCl + [H] (hydrogen atom)  403
C-H   CC(=O)CNC(=O)N[CH]Cl + [H] (hydrogen atom)   401
C-N   CC(=O)CN[C]=O + [NH]CCl                      398
C-N   CC(=O)CNC([NH])=O + [CH2]Cl                  382
C-N   [CH2]C(C)=O + [NH]C(=O)NCCl                  369
C-C   [CH3] (methyl radical) + O=[C]CNC(=O)NCCl    368
C-H   CC(=O)[CH]NC(=O)NCCl + [H] (hydrogen atom)   339
C-C   C[C]=O (acetyl radical) + [CH2]NC(=O)NCCl    333
C-Cl  [CH2]NC(=O)NCC(C)=O + [Cl] (chlorine atom)   333

CC1CN(O)CCO1

bond  radicals formed                         bond dissociation enthalpy (kJ/mol)
C-H   [CH2]C1CN(O)CCO1 + [H] (hydrogen atom)  431
C-H   CC1CN(O)C[CH]O1 + [H] (hydrogen atom)   406
C-H   CC1[CH]N(O)CCO1 + [H] (hydrogen atom)   404
C-H   CC1CN(O)[CH]CO1 + [H] (hydrogen atom)   403
C-H   C[C]1CN(O)CCO1 + [H] (hydrogen atom)    401
C-C   [CH3] (methyl radical) + ON1C[CH]OCC1   375
O-H   CC1CN([O])CCO1 + [H] (hydrogen atom)    315
N-O   CC1C[N]CCO1 + [OH] (hydroxyl radical)   263

CC#CCOCOCc1ccc(C#N)cc1

bond  radicals formed                                   bond dissociation enthalpy (kJ/mol)
C-C   CC#CCOCOCc1cc[c]cc1 + [C]#N                       563
C-C   [CH3] (methyl radical) + [C]#CCOCOCc1ccc(C#N)cc1  533
C-C   [C]#CC + [CH2]OCOCc1ccc(C#N)cc1                   507
C-H   CC#CCOCOCc1c[c]c(C#N)cc1 + [H] (hydrogen atom)    479
C-H   CC#CCOCOCc1[c]cc(C#N)cc1 + [H] (hydrogen atom)    474
C-C   [CH2]OCOCC#CC + N#Cc1cc[c]cc1                     424
C-H   CC#CCO[CH]OCc1ccc(C#N)cc1 + [H] (hydrogen atom)   406
C-O   CC#CC[O] + [CH2]OCc1ccc(C#N)cc1                   383
C-H   [CH2]C#CCOCOCc1ccc(C#N)cc1 + [H] (hydrogen atom)  382
C-O   [CH2]OCC#CC + N#Cc1ccc(C[O])cc1                   380
C-H   CC#C[CH]OCOCc1ccc(C#N)cc1 + [H] (hydrogen atom)   359
C-O   [CH2]C#CC + N#Cc1ccc(COC[O])cc1                   305
C-O   CC#CCOC[O] + [CH2]c1ccc(C#N)cc1                   303

BCCCO

bond  radicals formed                     bond dissociation enthalpy (kJ/mol)
B-H   [BH]CCCO + [H] (hydrogen atom)      435
C-B   [BH2] + [CH2]CCO                    431
C-H   BCC[CH]O + [H] (hydrogen atom)      398
C-O   BCC[CH2] + [OH] (hydroxyl radical)  395
C-H   B[CH]CCO + [H] (hydrogen atom)      374
C-C   BC[CH2] + [CH2]O                    358
C-C   B[CH2] + [CH2]CO                    337

CC(C(=O)O)c1cc(Cl)c(S(N)(=O)=O)c(S(C)(=O)=O)c1

bond  radicals formed                                                           bond dissociation enthalpy (kJ/mol)
C-H   CC(C(=O)O)c1[c]c(S(C)(=O)=O)c(S(N)(=O)=O)c(Cl)c1 + [H] (hydrogen atom)    479
C-H   CC(C(=O)O)c1[c]c(Cl)c(S(N)(=O)=O)c(S(C)(=O)=O)c1 + [H] (hydrogen atom)    478
N-H   CC(C(=O)O)c1cc(Cl)c(S([NH])(=O)=O)c(S(C)(=O)=O)c1 + [H] (hydrogen atom)   463
O-H   CC(C([O])=O)c1cc(Cl)c(S(N)(=O)=O)c(S(C)(=O)=O)c1 + [H] (hydrogen atom)    462
C-O   CC([C]=O)c1cc(Cl)c(S(N)(=O)=O)c(S(C)(=O)=O)c1 + [OH] (hydroxyl radical)   458
C-H   [CH2]S(=O)(=O)c1cc(C(C)C(=O)O)cc(Cl)c1S(N)(=O)=O + [H] (hydrogen atom)    435
C-H   [CH2]C(C(=O)O)c1cc(Cl)c(S(N)(=O)=O)c(S(C)(=O)=O)c1 + [H] (hydrogen atom)  430
C-C   C[CH]C(=O)O + CS(=O)(=O)c1c[c]cc(Cl)c1S(N)(=O)=O                          400
C-Cl  CC(C(=O)O)c1c[c]c(S(N)(=O)=O)c(S(C)(=O)=O)c1 + [Cl] (chlorine atom)       365
C-H   C[C](C(=O)O)c1cc(Cl)c(S(N)(=O)=O)c(S(C)(=O)=O)c1 + [H] (hydrogen atom)    356
C-S   CC(C(=O)O)c1cc(Cl)[c]c(S(C)(=O)=O)c1 + N[S](=O)=O                         325
C-S   CC(C(=O)O)c1c[c]c(S(N)(=O)=O)c(Cl)c1 + C[S](=O)=O                         321
C-C   [CH3] (methyl radical) + CS(=O)(=O)c1cc([CH]C(=O)O)cc(Cl)c1S(N)(=O)=O     320
N-S   CC(C(=O)O)c1cc(Cl)c([S](=O)=O)c(S(C)(=O)=O)c1 + [NH2] (amino radical)     319
C-C   C[CH]c1cc(Cl)c(S(N)(=O)=O)c(S(C)(=O)=O)c1 + O=[C]O                        319
C-S   CC(C(=O)O)c1cc(Cl)c(S(N)(=O)=O)c([S](=O)=O)c1 + [CH3] (methyl radical)    294

CC(C)N1CCC(F)CC1

bond  radicals formed                             bond dissociation enthalpy (kJ/mol)
C-F   CC(C)N1CC[CH]CC1 + [F] (fluorine atom)      483
C-H   [CH2]C(C)N1CCC(F)CC1 + [H] (hydrogen atom)  425
C-H   CC(C)N1C[CH]C(F)CC1 + [H] (hydrogen atom)   424
C-H   CC(C)N1CC[C](F)CC1 + [H] (hydrogen atom)    412
C-H   C[C](C)N1CCC(F)CC1 + [H] (hydrogen atom)    385
C-H   CC(C)N1[CH]CC(F)CC1 + [H] (hydrogen atom)   384
C-C   [CH3] (methyl radical) + C[CH]N1CCC(F)CC1   340
C-N   C[CH]C (isopropyl radical) + FC1CC[N]CC1    329